**Bond lengths and angles, calculated (isolated molecules, atoms numbered as in the SMILES, hydrogens last)**

C=C(C(N)=O)c1cc(Nc2ccccc2)nnn1

bond,length (Å)
C1=C2,1.337
C2-C3,1.516
C3-N4,1.348
C3=O5,1.218
C2-C6,1.481
C6:C7,1.381
C7:C8,1.391
C8-N9,1.357
N9-C10,1.409
C10:C11,1.394
C11:C12,1.390
C12:C13,1.390
C13:C14,1.391
C14:C15,1.389
C8:N16,1.352
N16:N17,1.307
N17:N18,1.319
N18:C6,1.348
C15:C10,1.394
C1-H19,1.080
C1-H20,1.081
N4-H21,1.004
N4-H22,1.010
C7-H23,1.078
N9-H24,1.007
C11-H25,1.081
C12-H26,1.081
C13-H27,1.080
C14-H28,1.080
C15-H29,1.082

angle,value (degrees)
C1-C2-C3,116.6
C1-C2-C6,120.0
C3-C2-C6,123.4
C2-C3-N4,116.5
C2-C3-O5,120.1
N4-C3-O5,123.5
C2-C6-C7,120.8
C2-C6-N18,117.8
C7-C6-N18,121.3
C6-C7-C8,115.7
C7-C8-N9,125.6
C7-C8-N16,120.9
N9-C8-N16,113.6
C8-N9-C10,127.2

C=C(C(N)=O)c1cccc(OC(F)(F)F)c1

bond,length (Å)
C1=C2,1.336
C2-C3,1.507
C3-N4,1.359
C3=O5,1.216
C2-C6,1.482
C6:C7,1.393
C7:C8,1.391
C8:C9,1.386
C9:C10,1.389
C10-O11,1.390
O11-C12,1.346
C12-F13,1.334
C12-F14,1.318
C12-F15,1.332
C10:C16,1.386
C16:C6,1.401
C1-H17,1.080
C1-H18,1.080
N4-H19,1.003
N4-H20,1.002
C7-H21,1.081
C8-H22,1.080
C9-H23,1.080
C16-H24,1.078

angle,value (degrees)
C1-C2-C3,117.2
C1-C2-C6,121.8
C3-C2-C6,121.0
C2-C3-N4,115.7
C2-C3-O5,122.1
N4-C3-O5,122.2
C2-C6-C7,120.4
C2-C6-C16,120.0
C7-C6-C16,119.6
C6-C7-C8,120.2
C7-C8-C9,120.4
C8-C9-C10,119.0
C9-C10-O11,113.8
C9-C10-C16,121.6

C=C(C(N)=O)c1ccccn1

bond,length (Å)
C1=C2,1.338
C2-C3,1.514
C3-N4,1.351
C3=O5,1.219
C2-C6,1.484
C6:C7,1.399
C7:C8,1.385
C8:C9,1.389
C9:C10,1.386
C10:N11,1.335
N11:C6,1.341
C1-H12,1.080
C1-H13,1.080
N4-H14,1.004
N4-H15,1.009
C7-H16,1.080
C8-H17,1.081
C9-H18,1.080
C10-H19,1.082

angle,value (degrees)
C1-C2-C3,116.2
C1-C2-C6,120.4
C3-C2-C6,123.4
C2-C3-N4,116.2
C2-C3-O5,120.6
N4-C3-O5,123.1
C2-C6-C7,119.9
C2-C6-N11,118.6
C7-C6-N11,121.6
C6-C7-C8,119.4
C7-C8-C9,118.9
C8-C9-C10,118.0
C9-C10-N11,123.6
C10-N11-C6,118.5

C=C(C(N)=O)n1nc(/C=N/O)nc1N(CS)c1ncns1

bond,length (Å)
C1=C2,1.331
C2-C3,1.509
C3-N4,1.352
C3=O5,1.215
C2-N6,1.423
N6:N7,1.370
N7:C8,1.320
C8-C9,1.453
C9=N10,1.276
N10-O11,1.389
C8:N12,1.361
N12:C13,1.313
C13-N14,1.377
N14-C15,1.464
C15-S16,1.810
N14-C17,1.388
C17:N18,1.312
N18:C19,1.364
C19:N20,1.307
N20:S21,1.654
C13:N6,1.360
S21:C17,1.725
C1-H22,1.079
C1-H23,1.080
N4-H24,1.007
N4-H25,1.004
C9-H26,1.085
O11-H27,0.960
C15-H28,1.083
C15-H29,1.083
S16-H30,1.338
C19-H31,1.079

angle,value (degrees)
C1-C2-C3,120.2
C1-C2-N6,120.7
C3-C2-N6,119.1
C2-C3-N4,116.0
C2-C3-O5,119.8
N4-C3-O5,124.1
C2-N6-N7,119.7
C2-N6-C13,130.6
N7-N6-C13,108.3
N6-N7-C8,103.1
N7-C8-C9,120.2
N7-C8-N12,114.7
C9-C8-N12,125.1
C8-C9-N10,119.5

C=C(C)C(=C)[C@H]1C[C@H](F)N(C(C)C)[C@H]1NC(C)=O

bond,length (Å)
C1=C2,1.341
C2-C3,1.504
C2-C4,1.479
C4=C5,1.343
C4-C6,1.509
C6-C7,1.530
C7-C8,1.511
C8-F9,1.430
C8-N10,1.399
N10-C11,1.462
C11-C12,1.527
C11-C13,1.520
N10-C14,1.454
C14-N15,1.442
N15-C16,1.363
C16-C17,1.509
C16=O18,1.218
C14-C6,1.558
C1-H19,1.081
C1-H20,1.079
C3-H21,1.091
C3-H22,1.091
C3-H23,1.087
C5-H24,1.079
C5-H25,1.079
C6-H26,1.091
C7-H27,1.087
C7-H28,1.089
C8-H29,1.087
C11-H30,1.093
C12-H31,1.089
C12-H32,1.089
C12-H33,1.090
C13-H34,1.089
C13-H35,1.089
C13-H36,1.091
C14-H37,1.088
N15-H38,1.005
C17-H39,1.088
C17-H40,1.090
C17-H41,1.085

angle,value (degrees)
C1-C2-C3,119.7
C1-C2-C4,122.2
C3-C2-C4,118.1
C2-C4-C5,120.4
C2-C4-C6,117.9
C5-C4-C6,121.7
C4-C6-C7,117.1
C4-C6-C14,114.1
C7-C6-C14,103.5
C6-C7-C8,102.1
C7-C8-F9,107.8
C7-C8-N10,103.8
F9-C8-N10,113.0
C8-N10-C11,122.6

C=C(C)C(=C)[C@H]1C[C@@H](F)N(C(C)C)[C@H]1NC(C)=O

bond,length (Å)
C1=C2,1.342
C2-C3,1.504
C2-C4,1.478
C4=C5,1.343
C4-C6,1.514
C6-C7,1.544
C7-C8,1.511
C8-F9,1.443
C8-N10,1.394
N10-C11,1.463
C11-C12,1.523
C11-C13,1.527
N10-C14,1.450
C14-N15,1.446
N15-C16,1.362
C16-C17,1.509
C16=O18,1.219
C14-C6,1.566
C1-H19,1.081
C1-H20,1.079
C3-H21,1.087
C3-H22,1.090
C3-H23,1.091
C5-H24,1.079
C5-H25,1.079
C6-H26,1.088
C7-H27,1.088
C7-H28,1.085
C8-H29,1.087
C11-H30,1.092
C12-H31,1.091
C12-H32,1.090
C12-H33,1.088
C13-H34,1.087
C13-H35,1.090
C13-H36,1.090
C14-H37,1.087
N15-H38,1.006
C17-H39,1.085
C17-H40,1.089
C17-H41,1.090

angle,value (degrees)
C1-C2-C3,119.7
C1-C2-C4,122.2
C3-C2-C4,118.1
C2-C4-C5,120.4
C2-C4-C6,117.5
C5-C4-C6,122.0
C4-C6-C7,116.2
C4-C6-C14,113.1
C7-C6-C14,104.2
C6-C7-C8,104.3
C7-C8-F9,107.1
C7-C8-N10,104.0
F9-C8-N10,112.3
C8-N10-C11,122.6